Enthalpies of homolysis (computed, gas phase, 298.15 K, ±0.02 eV):

CC(C)c1ccc(C(F)(F)F)s1

bond: radicals formed | enthalpy of homolysis (eV)
- C-C: methyl radical, [CH3] + C[CH]c1ccc(C(F)(F)F)s1 | 3.209
- C-H: C[C](C)c1ccc(C(F)(F)F)s1 + hydrogen atom, [H] | 3.591
- C-H: [CH2]C(C)c1ccc(C(F)(F)F)s1 + hydrogen atom, [H] | 4.425
- C-C: isopropyl radical, C[CH]C + FC(F)(F)c1cc[c]s1 | 4.649
- C-C: CC(C)c1cc[c]s1 + F[C](F)F | 4.933
- C-H: CC(C)c1[c]cc(C(F)(F)F)s1 + hydrogen atom, [H] | 5.028
- C-H: CC(C)c1c[c]c(C(F)(F)F)s1 + hydrogen atom, [H] | 5.063
- C-F: CC(C)c1ccc([C](F)F)s1 + fluorine atom, [F] | 5.098

CC(C)c1ccc(Cl)s1

- C-C: methyl radical, [CH3] + C[CH]c1ccc(Cl)s1 | 3.178
- C-H: C[C](C)c1ccc(Cl)s1 + hydrogen atom, [H] | 3.571
- C-Cl: CC(C)c1cc[c]s1 + chlorine atom, [Cl] | 4.244
- C-H: [CH2]C(C)c1ccc(Cl)s1 + hydrogen atom, [H] | 4.420
- C-C: isopropyl radical, C[CH]C + Clc1cc[c]s1 | 4.621
- C-H: CC(C)c1[c]cc(Cl)s1 + hydrogen atom, [H] | 4.994
- C-H: CC(C)c1c[c]c(Cl)s1 + hydrogen atom, [H] | 5.068

CC(C)c1ccc(N)s1

- C-C: methyl radical, [CH3] + C[CH]c1ccc(N)s1 | 3.139
- N-H: CC(C)c1ccc([NH])s1 + hydrogen atom, [H] | 3.450
- C-H: C[C](C)c1ccc(N)s1 + hydrogen atom, [H] | 3.541
- C-H: [CH2]C(C)c1ccc(N)s1 + hydrogen atom, [H] | 4.414
- C-N: CC(C)c1cc[c]s1 + amino radical, [NH2] | 4.522
- C-C: isopropyl radical, C[CH]C + Nc1cc[c]s1 | 4.598
- C-H: CC(C)c1[c]cc(N)s1 + hydrogen atom, [H] | 4.975
- C-H: CC(C)c1c[c]c(N)s1 + hydrogen atom, [H] | 5.020

CC(C)c1ccc(O)s1

- O-H: CC(C)c1ccc([O])s1 + hydrogen atom, [H] | 2.985
- C-C: methyl radical, [CH3] + C[CH]c1ccc(O)s1 | 3.169
- C-H: C[C](C)c1ccc(O)s1 + hydrogen atom, [H] | 3.571
- C-H: [CH2]C(C)c1ccc(O)s1 + hydrogen atom, [H] | 4.416
- C-C: isopropyl radical, C[CH]C + Oc1cc[c]s1 | 4.615
- C-O: CC(C)c1cc[c]s1 + hydroxyl radical, [OH] | 4.779
- C-H: CC(C)c1[c]cc(O)s1 + hydrogen atom, [H] | 4.981
- C-H: CC(C)c1c[c]c(O)s1 + hydrogen atom, [H] | 5.037

CC(C)c1ccc(S(C)(=O)=O)s1

- C-S: CC(C)c1ccc([S](=O)=O)s1 + methyl radical, [CH3] | 3.136
- C-C: methyl radical, [CH3] + C[CH]c1ccc(S(C)(=O)=O)s1 | 3.195
- C-H: C[C](C)c1ccc(S(C)(=O)=O)s1 + hydrogen atom, [H] | 3.572
- C-S: CC(C)c1cc[c]s1 + C[S](=O)=O | 3.763
- C-H: [CH2]C(C)c1ccc(S(C)(=O)=O)s1 + hydrogen atom, [H] | 4.425
- C-H: [CH2]S(=O)(=O)c1ccc(C(C)C)s1 + hydrogen atom, [H] | 4.503
- C-C: isopropyl radical, C[CH]C + CS(=O)(=O)c1cc[c]s1 | 4.635
- C-H: CC(C)c1[c]cc(S(C)(=O)=O)s1 + hydrogen atom, [H] | 5.016
- C-H: CC(C)c1c[c]c(S(C)(=O)=O)s1 + hydrogen atom, [H] | 5.079

CC(C)c1ccc([N+](=O)[O-])s1

- C-C: methyl radical, [CH3] + C[CH]c1ccc([N+](=O)[O-])s1 | 3.132
- C-N: CC(C)c1cc[c]s1 + O=[N+][O-] | 3.263
- C-H: C[C](C)c1ccc([N+](=O)[O-])s1 + hydrogen atom, [H] | 3.507
- C-H: [CH2]C(C)c1ccc([N+](=O)[O-])s1 + hydrogen atom, [H] | 4.426
- C-C: isopropyl radical, C[CH]C + O=[N+]([O-])c1cc[c]s1 | 4.648
- C-H: CC(C)c1[c]cc([N+](=O)[O-])s1 + hydrogen atom, [H] | 5.022
- C-H: CC(C)c1c[c]c([N+](=O)[O-])s1 + hydrogen atom, [H] | 5.123

CC(C)c1ccc([Si](C)(C)C)s1

- C-C: methyl radical, [CH3] + C[CH]c1ccc([Si](C)(C)C)s1 | 3.226
- C-H: C[C](C)c1ccc([Si](C)(C)C)s1 + hydrogen atom, [H] | 3.583
- C-Si: CC(C)c1ccc([Si](C)C)s1 + methyl radical, [CH3] | 3.971
- C-H: [CH2][Si](C)(C)c1ccc(C(C)C)s1 + hydrogen atom, [H] | 4.399
- C-H: [CH2]C(C)c1ccc([Si](C)(C)C)s1 + hydrogen atom, [H] | 4.421
- C-C: isopropyl radical, C[CH]C + C[Si](C)(C)c1cc[c]s1 | 4.591
- C-Si: CC(C)c1cc[c]s1 + C[Si](C)C | 4.870
- C-H: CC(C)c1c[c]c([Si](C)(C)C)s1 + hydrogen atom, [H] | 4.935
- C-H: CC(C)c1[c]cc([Si](C)(C)C)s1 + hydrogen atom, [H] | 4.981

2-isopropylthiophene, CC(C)c1cccs1

- C-C: methyl radical, [CH3] + C[CH]c1cccs1 | 3.204
- C-H: C[C](C)c1cccs1 + hydrogen atom, [H] | 3.599
- C-H: [CH2]C(C)c1cccs1 + hydrogen atom, [H] | 4.419
- C-C: isopropyl radical, C[CH]C + [c]1cccs1 | 4.609
- C-H: CC(C)c1c[c]cs1 + hydrogen atom, [H] | 4.997
- C-H: CC(C)c1[c]ccs1 + hydrogen atom, [H] | 4.997
- C-H: CC(C)c1cc[c]s1 + hydrogen atom, [H] | 5.093